Reaction enthalpies from bond strengths (calculated, isolated molecules, 298.15 K, bond dissociation enthalpies in kJ/mol, ±1.9 kJ/mol)

COC(NF)C(=O)O + hydrogen, [H][H] -> methanol, CO + O=C(O)CNF
Broken: O-C in COC(NF)C(=O)O 302, H-H in hydrogen, [H][H] 435
Formed: O-H in methanol, CO 438, C-H in O=C(O)CNF 365
ΔH = 737 - 803 = -66 kJ/mol